## Bonds broken and formed (computed, gas phase, 298.15 K, bond dissociation enthalpies in kJ/mol, ±2 kJ/mol)

C=CCCC(=S)c1ccc(Cl)cc1 + hydrogen chloride, Cl -> vinyl chloride, C=CCl + CCC(=S)c1ccc(Cl)cc1
Broken: C-C in C=CCCC(=S)c1ccc(Cl)cc1 421.7, Cl-H in hydrogen chloride, Cl 431.1
Formed: C-Cl in vinyl chloride, C=CCl 396.0, C-H in CCC(=S)c1ccc(Cl)cc1 425.7
ΔH = 852.8 - 821.7 = 31.1 kJ/mol

Clc1ccc(C=Cc2ccccc2)cc1 + hydrogen, [H][H] -> C=Cc1ccc(Cl)cc1 + benzene, c1ccccc1
Broken: C-C in Clc1ccc(C=Cc2ccccc2)cc1 489.5, H-H in hydrogen, [H][H] 435.4
Formed: C-H in C=Cc1ccc(Cl)cc1 464.3, C-H in benzene, c1ccccc1 471.0
ΔH = 924.9 - 935.3 = -10.4 kJ/mol